**Deprotonation enthalpies, calculated (gas phase, 298.15 K, ±2 kJ/mol)**

C#CCC(O)C(=O)CC(=C)C

ion formed: atom | deprotonation enthalpy (kJ/mol)
C#CCC(O)C(=O)[CH-]C(=C)C: C | 1437.6
C#CC[C-](O)C(=O)CC(=C)C: C | 1490.9
C#CCC([O-])C(=O)CC(=C)C: O | 1501.9
[C-]#CCC(O)C(=O)CC(=C)C: C | 1536.3

NC(CO)C(=O)OCC(=O)O

NC(CO)C(=O)OCC(=O)[O-]: O | 1350.9
N[C-](CO)C(=O)OCC(=O)O: C | 1437.6
NC(CO)C(=O)O[CH-]C(=O)O: C | 1479.6
NC(C[O-])C(=O)OCC(=O)O: O | 1488.6
[NH-]C(CO)C(=O)OCC(=O)O: N | 1528.1

CCC(=O)CCC(=O)SC

CCC(=O)C[CH-]C(=O)SC: C | 1479.7
CCC(=O)[CH-]CC(=O)SC: C | 1510.6
C[CH-]C(=O)CCC(=O)SC: C | 1516.9

CC(C)(C)CNC(=O)C(N)F

CC(C)(C)C[N-]C(=O)C(N)F: N | 1471.8
CC(C)(C)CNC(=O)[C-](N)F: C | 1582.9

FC(F)(F)OC(c1ncns1)C1CCCCN1

FC(F)(F)OC(c1ncns1)C1CCCC[N-]1: N | 1497.2

CN1CCN(CO)CC1

CN1CCN(C[O-])CC1: O | 1547.2